Calculated reaction enthalpies from bond strengths (isolated molecules, 298.15 K, bond dissociation enthalpies in kJ/mol, from a machine-learned potential, ±2 kJ/mol)

CN(C)c1ccc(N)o1 + Cl -> NCl + CN(C)c1ccco1: ΔH 133 kJ/mol
  broken: N-C in CN(C)c1ccc(N)o1 461, Cl-H in Cl 431
  formed: N-Cl in NCl 256, C-H in CN(C)c1ccco1 503

CN(C)c1ccc([N+](=O)[O-])o1 + CCl -> C + CN(CCl)c1ccc([N+](=O)[O-])o1: ΔH -30 kJ/mol
  broken: H-C in CN(C)c1ccc([N+](=O)[O-])o1 387, C-Cl in CCl 350
  formed: H-C in C 438, C-Cl in CN(CCl)c1ccc([N+](=O)[O-])o1 329

COC(=O)c1ccc(C(C)C)o1 + C -> CC + CCc1ccc(C(=O)OC)o1: ΔH 17 kJ/mol
  broken: C-C in COC(=O)c1ccc(C(C)C)o1 306, C-H in C 438
  formed: C-C in CC 377, C-H in CCc1ccc(C(=O)OC)o1 350

COC(=O)c1ccc(F)o1 + [H][H] -> CO + O=Cc1ccc(F)o1: ΔH 32 kJ/mol
  broken: O-C in COC(=O)c1ccc(F)o1 416, H-H in [H][H] 435
  formed: O-H in CO 438, C-H in O=Cc1ccc(F)o1 381